## Tautomeric equilibria, computed (gas phase, 298.15 K, ±1.7 kJ/mol)

tautomer A: tautomer B; ΔH (A to B) (kJ/mol); ΔG (A to B) (kJ/mol)
- OC=CN=CCF: O=CCN=CCF; 2.5; -1.3
- OC=CN=CCS: O=CCN=CCS; 2.1; -1.7
- O=[N+]([O-])CC=NC=CO: O=CCN=CC[N+](=O)[O-]; 4.1; 0.1
- [O-][N+](O)=C=CNC=CO: O=CCN=CC[N+](=O)[O-]; -183.3; -183.2
- O=CCNC=C=[N+]([O-])O: O=CCN=CC[N+](=O)[O-]; -159.2; -157.9
- O=CCN=CC=[N+]([O-])O: O=CCN=CC[N+](=O)[O-]; -17.1; -21.9
- [O-][N+](O)=C=CNCC(F)(F)F: O=[N+]([O-])CC=NCC(F)(F)F; -166.4; -164.7
- O=[N+]([O-])C=CNCC(F)(F)F: O=[N+]([O-])CC=NCC(F)(F)F; 23.0; 19.5
- [O-][N+](O)=CC=NCC(F)(F)F: O=[N+]([O-])CC=NCC(F)(F)F; -16.8; -21.9